Calculated enthalpies of isomers (gas phase, 298.15 K)

**C13H17FN2O (±0.012 eV)**

| isomer | enthalpy above the lowest of these (eV) |
| --- | --- |
| O=C(N[C@H]1CCCC[C@@H](F)C1)c1ccccn1 | 0.000 |
| O=C(N[C@H]1CCCC[C@H](F)C1)c1ccccn1 | 0.020 |

**C11H15NO2 (±0.03 eV)**

| isomer | enthalpy above the lowest of these (eV) |
| --- | --- |
| CC[C@H](OC(C)=O)c1ccc(N)cc1 | 0.000 |
| COC(=O)c1ccc(C(C)(C)C)nc1 | 0.236 |
| Cc1ccc(CC(=O)[C@H](O)CN)cc1 | 0.619 |
| COCC(=O)NCCc1ccccc1 | 0.721 |
| COc1ccc(CN(C)C(C)=O)cc1 | 0.857 |
| COc1ccc(CC(=O)N(C)C)cc1 | 0.963 |
| CC(=O)CCOCc1ccc(N)cc1 | 0.978 |
| CC(C)(C)[C@](O)(C#N)Cc1ccco1 | 1.390 |

**C12H13F3NOP (±0.012 eV)**

| isomer | enthalpy above the lowest of these (eV) |
| --- | --- |
| CP(C)[C@H]1NC(=O)[C@@H]1c1ccc(C(F)(F)F)cc1 | 0.000 |
| CP(C)[C@H]1NC(=O)[C@H]1c1ccc(C(F)(F)F)cc1 | 0.011 |

**C14H14N2O (±0.012 eV)**

| isomer | enthalpy above the lowest of these (eV) |
| --- | --- |
| C[C@](/C=N/O)(c1ccccc1)c1ccccn1 | 0.000 |
| C[C@](/C=N\O)(c1ccccc1)c1ccccn1 | 0.062 |

**C7H7FN2 (±0.02 eV)**

| isomer | enthalpy above the lowest of these (eV) |
| --- | --- |
| C=C(C)c1nccc(F)n1 | 0.000 |
| N#CCc1ccc(CF)[nH]1 | 0.200 |
| C=CCc1nccc(F)n1 | 0.228 |
| FC/N=C/c1ccncc1 | 0.330 |
| C=Cc1nccc(CF)n1 | 0.347 |
| N/N=C/c1ccc(F)cc1 | 0.747 |
| F[C@H]1CN1c1ccncc1 | 1.111 |
| CC#Cc1cc(CF)[nH]n1 | 1.887 |

**C7H10O2 (±0.018 eV)**

| isomer | enthalpy above the lowest of these (eV) |
| --- | --- |
| O=C=C(CCO)C1CC1 | 0.000 |
| C#C[C@H]1CCO[C@@H]1CO | 0.211 |